Conformers, computed (gas phase, atoms numbered as in the SMILES, hydrogens last, machine-learned potential, ±0.4 kJ/mol)

O=C(Nc1nnon1)[C@H]1NC[C@H]2C[C@@H](OCC3CCC3)C[C@H]21

conformer: shape | energy above the lowest (kJ/mol)
1: O1-C2-N3-C4 6°; C2-N3-C4-N5 175°; O1-C2-C9-N10 -153°; C13-C14-O15-C16 -162°; C14-O15-C16-C17 -176°; hydrogen bond N10-H···O15 2.07 Å | 0.00
2: O1-C2-N3-C4 -2°; C2-N3-C4-N5 -175°; O1-C2-C9-N10 -157°; C13-C14-O15-C16 -173°; C14-O15-C16-C17 178° | 17.16
3: O1-C2-N3-C4 -3°; C2-N3-C4-N5 42°; O1-C2-C9-N10 -162°; C13-C14-O15-C16 -174°; C14-O15-C16-C17 174° | 21.87
4: O1-C2-N3-C4 -2°; C2-N3-C4-N5 -175°; O1-C2-C9-N10 -157°; C13-C14-O15-C16 -177°; C14-O15-C16-C17 71° | 22.71
5: O1-C2-N3-C4 175°; C2-N3-C4-N5 -174°; O1-C2-C9-N10 -18°; C13-C14-O15-C16 -170°; C14-O15-C16-C17 -180°; hydrogen bond N10-H···O1 2.20 Å | 26.31

O=C(Nc1nnon1)[C@H]1NC[C@@H]2C[C@H](OCC3CCC3)C[C@@H]21

1: O1-C2-N3-C4 -1°; C2-N3-C4-N5 38°; O1-C2-C9-N10 156°; C13-C14-O15-C16 74°; C14-O15-C16-C17 169°; hydrogen bond N3-H···N10 2.15 Å | 0.00
2: O1-C2-N3-C4 -1°; C2-N3-C4-N5 -176°; O1-C2-C9-N10 167°; C13-C14-O15-C16 174°; C14-O15-C16-C17 -178°; hydrogen bond N3-H···N10 2.09 Å | 6.28
3: O1-C2-N3-C4 0°; C2-N3-C4-N5 -180°; O1-C2-C9-N10 171°; C13-C14-O15-C16 73°; C14-O15-C16-C17 178°; hydrogen bond N3-H···N10 2.07 Å | 8.36
4: O1-C2-N3-C4 0°; C2-N3-C4-N5 180°; O1-C2-C9-N10 175°; C13-C14-O15-C16 176°; C14-O15-C16-C17 -67°; hydrogen bond N3-H···N10 2.07 Å | 11.80
5: O1-C2-N3-C4 -178°; C2-N3-C4-N5 -169°; O1-C2-C9-N10 -109°; C13-C14-O15-C16 176°; C14-O15-C16-C17 -171° | 12.48

O=C(Nc1nnon1)N[C@]12CC[C@H]1CCS2

1: O1-C2-N3-C4 179°; C2-N3-C4-N5 -179°; O1-C2-N9-C10 -8°; C2-N9-C10-C11 155°; hydrogen bond N9-H···N8 2.01 Å | 0.00
2: O1-C2-N3-C4 -175°; C2-N3-C4-N5 178°; O1-C2-N9-C10 9°; C2-N9-C10-C11 -59°; hydrogen bond N9-H···N8 2.03 Å | 3.36
3: O1-C2-N3-C4 176°; C2-N3-C4-N5 -175°; O1-C2-N9-C10 -9°; C2-N9-C10-C11 162°; hydrogen bond N9-H···N8 2.02 Å | 5.12
4: O1-C2-N3-C4 177°; C2-N3-C4-N5 3°; O1-C2-N9-C10 -9°; C2-N9-C10-C11 156°; hydrogen bond N9-H···N5 2.02 Å | 5.93
5: O1-C2-N3-C4 -179°; C2-N3-C4-N5 7°; O1-C2-N9-C10 10°; C2-N9-C10-C11 -59°; hydrogen bond N9-H···N5 2.03 Å | 9.10